## Geometry, calculated (isolated molecules, Å, at the energy minimum)

22
C7H8N2O4S
O 2.674 -0.727 1.721
O -3.654 -1.188 1.026
S 0.684 2.996 0.552
H 1.294 0.566 -2.247
H 3.004 0.188 -0.486
H 2.346 2.465 -1.066
H 0.081 -1.449 -0.592
N -4.119 -1.507 -0.291
C 0.976 0.771 -1.230
C -0.697 -0.848 -1.068
H -0.307 2.135 0.804
C 1.635 -0.081 1.154
H -1.805 -0.648 1.784
C 1.594 1.913 -0.521
H -0.779 -1.146 -2.115
O 0.554 -0.010 1.688
C -2.358 -0.922 0.904
H 2.354 -1.057 2.570
C -2.002 -1.054 -0.396
C 2.024 0.487 -0.149
N -3.145 -1.414 -1.075
O -0.353 0.531 -0.968

Structure: O=C(O)[C@@H]1[C@H](S)[C@@H]1OCc1conn1

38
C14H14N4O6
C 1.339 0.918 2.648
H 3.639 -2.095 -3.734
N -1.718 1.244 -1.446
H -2.619 0.054 0.797
O -1.032 1.356 -2.454
H -3.954 2.638 2.592
H -0.022 -1.670 1.358
C -0.886 0.243 2.081
H 0.780 -0.100 -0.820
H -0.221 -0.510 -3.435
C -2.570 2.061 1.479
C -0.140 -0.251 -0.254
N 2.483 1.347 3.098
C 0.805 -1.994 -2.342
H -0.254 2.330 2.483
C -0.976 1.022 -0.167
H 3.433 -1.001 1.081
O -2.932 1.287 -1.413
H -0.344 1.901 -0.044
N 2.025 -2.481 -2.376
C 1.460 -0.143 1.727
H -0.354 1.332 3.924
C 2.797 -0.334 1.635
C 0.136 -0.602 1.223
C 1.755 -1.009 -4.060
C 2.623 -1.876 -3.459
H -1.419 -0.392 2.783
O 3.429 0.539 2.446
N 0.587 -1.104 -3.344
H 0.261 -2.877 -0.517
C -0.081 1.325 2.871
O -0.959 -1.216 -0.883
H 1.858 -0.347 -4.900
C -0.236 -2.355 -1.337
H -0.991 -3.015 -1.760
O -3.568 1.790 2.336
C -1.871 0.809 1.033
O -2.263 3.177 1.152

Structure: O=C(O)[C@@H]1[C@@H]2Cc3nocc3[C@@H]2[C@@H](OCc2ncc[nH]2)[C@H]1[N+](=O)[O-]

22
C7H9F3O2S
O -0.118 1.041 -3.419
H -0.815 -2.925 -0.235
S -1.660 -1.003 -1.258
H 0.507 -1.975 -0.919
H -1.074 -1.275 1.606
C -0.877 0.636 -1.219
C 0.446 0.093 0.920
C 0.768 0.639 2.291
H 0.651 0.951 -3.995
C -0.480 1.068 0.189
H 1.398 0.040 0.392
O 1.394 0.266 -1.960
C 0.268 0.624 -2.200
H -0.001 2.047 0.132
C -0.409 -1.919 -0.331
F 1.327 1.855 2.223
H -1.400 1.183 0.763
C -0.143 -1.311 1.037
H 0.556 -1.950 1.578
H -1.641 1.308 -1.604
F -0.324 0.756 3.062
F 1.627 -0.150 2.947

Structure: O=C(O)[C@@H]1C[C@@H](C(F)(F)F)CCS1

22
C7H9F3O2S
C 1.206 2.268 1.047
C -0.042 -0.875 -0.806
H 0.766 -1.545 -0.494
F -0.557 -2.429 -2.504
S -0.704 0.608 1.967
C 0.394 0.572 -0.590
F -1.203 -0.397 -2.812
H -0.307 -1.748 1.814
O 1.197 3.109 0.189
H -0.395 1.253 -0.908
H 1.275 0.789 -1.194
H -1.593 -2.260 -0.249
H 1.524 0.184 1.217
C -1.098 -1.081 1.466
O 1.661 2.488 2.293
H -2.007 -1.332 2.011
C -1.308 -1.230 -0.031
C -0.231 -1.149 -2.280
H 1.932 3.415 2.324
H -2.124 -0.581 -0.351
F 0.885 -0.904 -2.978
C 0.727 0.845 0.868

Structure: O=C(O)[C@@H]1C[C@H](C(F)(F)F)CCS1